Proton affinities (calculated, isolated molecules, 298.15 K, ±2 kJ/mol):

COc1ccc(C#N)o1:

{"ion_formed": "COc1ccc(C#[NH+])o1", "atom": "N", "proton_affinity_kj_per_mol": 832}
{"ion_formed": "C[OH+]c1ccc(C#N)o1", "atom": "O", "proton_affinity_kj_per_mol": 700}

COc1ccc(C(=O)O)o1:

{"ion_formed": "COc1ccc(C(O)=[OH+])o1", "atom": "O", "proton_affinity_kj_per_mol": 873}
{"ion_formed": "C[OH+]c1ccc(C(=O)O)o1", "atom": "O", "proton_affinity_kj_per_mol": 725}

COc1ccc(C(C)(C)C)o1:

{"ion_formed": "C[OH+]c1ccc(C(C)(C)C)o1", "atom": "O", "proton_affinity_kj_per_mol": 764}

COc1ccc(C(C)=O)o1:

{"ion_formed": "COc1ccc(C(C)=[OH+])o1", "atom": "O", "proton_affinity_kj_per_mol": 917}
{"ion_formed": "C[OH+]c1ccc(C(C)=O)o1", "atom": "O", "proton_affinity_kj_per_mol": 727}

COc1ccc(C(C)C)o1:

{"ion_formed": "C[OH+]c1ccc(C(C)C)o1", "atom": "O", "proton_affinity_kj_per_mol": 763}